# Reaction enthalpies from bond strengths (calculated, gas phase, 298.15 K, bond dissociation enthalpies in kJ/mol, from a machine-learned potential, ±1.8 kJ/mol)

[C-]#[N+]CC1CC1 + [H][H] (hydrogen) → C1CC1 (cyclopropane) + [C-]#[N+]C (methyl isocyanide): ΔH -28.0 kJ/mol
  broken: C-C in [C-]#[N+]CC1CC1 392.1, H-H in [H][H] (hydrogen) 435.4
  formed: C-H in C1CC1 (cyclopropane) 454.7, C-H in [C-]#[N+]C (methyl isocyanide) 400.8

C=CC(Br)N=C=O + C (methane) → C=CC (propene) + O=C=NCBr: ΔH 31.6 kJ/mol
  broken: C-C in C=CC(Br)N=C=O 394.9, C-H in C (methane) 438.0
  formed: C-C in C=CC (propene) 423.0, C-H in O=C=NCBr 378.3